Computed conformers (gas phase, atoms numbered as in the SMILES, hydrogens last, from a machine-learned potential, ±0.1 kcal/mol)

**Cc1ccc(N[C@H](C=O)C(=O)O)cc1**

conformer: shape | energy above the lowest (kcal/mol)
- 1: C4-C5-N6-C7 -32°; C5-N6-C7-C8 -143°; N6-C7-C8-O9 8°; N6-C7-C10-O11 -171°; C7-C10-O12-H23 -2°; hydrogen bond N6-H···O9 2.14 Å | 0.00
- 2: C4-C5-N6-C7 -33°; C5-N6-C7-C8 -142°; N6-C7-C8-O9 7°; N6-C7-C10-O11 -172°; C7-C10-O12-H23 -1°; hydrogen bond N6-H···O9 2.14 Å | 0.03
- 3: C4-C5-N6-C7 -33°; C5-N6-C7-C8 -143°; N6-C7-C8-O9 7°; N6-C7-C10-O11 -172°; C7-C10-O12-H23 -1°; hydrogen bond N6-H···O9 2.14 Å | 0.04
- 4: C4-C5-N6-C7 -162°; C5-N6-C7-C8 -86°; N6-C7-C8-O9 -175°; N6-C7-C10-O11 -14°; C7-C10-O12-H23 -11°; hydrogen bond N6-H···O11 2.15 Å; hydrogen bond O12-H···O9 1.87 Å | 2.30
- 5: C4-C5-N6-C7 -161°; C5-N6-C7-C8 -88°; N6-C7-C8-O9 127°; N6-C7-C10-O11 -9°; C7-C10-O12-H23 179° | 2.98

**Nc1ccncc1C(=O)O**

- 1: H11-N1-C2-C3 -3°; C6-C7-C8-O9 179°; C7-C8-O10-H16 180°; hydrogen bond N1-H···O9 1.95 Å | 0.00
- 2: H11-N1-C2-C3 -171°; C6-C7-C8-O9 -3°; C7-C8-O10-H16 -180° | 3.31
- 3: H11-N1-C2-C3 -5°; C6-C7-C8-O9 170°; C7-C8-O10-H16 -5°; hydrogen bond N1-H···O9 1.91 Å | 5.65

16
Nc1ccncc1C(=O)O conformer 1, 0.00 kcal/mol
N 0.569 -1.811 0.790
C -0.178 -0.850 0.210
C -1.504 -1.103 -0.183
C -2.239 -0.106 -0.781
N -1.785 1.135 -1.035
C -0.537 1.376 -0.663
C 0.313 0.449 -0.045
C 1.676 0.821 0.337
O 2.477 0.087 0.884
O 1.997 2.092 0.031
H 0.164 -2.705 0.986
H 1.504 -1.588 1.087
H -1.942 -2.077 -0.012
H -3.260 -0.303 -1.082
H -0.160 2.370 -0.858
H 2.905 2.212 0.333

16
Nc1ccncc1C(=O)O conformer 2, 3.31 kcal/mol
N -1.414 0.647 -1.186
C -0.761 0.075 -0.142
C -1.506 -0.503 0.902
C -0.863 -1.057 1.984
N 0.472 -1.095 2.139
C 1.175 -0.551 1.157
C 0.640 0.040 0.003
C 1.623 0.569 -0.958
O 2.817 0.568 -0.800
O 1.074 1.077 -2.094
H -0.900 0.937 -1.995
H -2.399 0.486 -1.274
H -2.587 -0.506 0.852
H -1.444 -1.499 2.783
H 2.252 -0.569 1.254
H 1.821 1.380 -2.625

16
Nc1ccncc1C(=O)O conformer 3, 5.65 kcal/mol
N 1.670 -0.575 -1.148
C 0.600 0.087 -0.666
C 0.201 1.313 -1.228
C -0.892 1.976 -0.722
N -1.647 1.531 0.298
C -1.261 0.382 0.832
C -0.162 -0.385 0.429
C 0.202 -1.654 1.094
O 1.026 -2.425 0.659
O -0.414 -1.963 2.250
H 2.136 -0.231 -1.964
H 1.865 -1.495 -0.789
H 0.754 1.730 -2.059
H -1.196 2.919 -1.156
H -1.901 0.033 1.637
H -0.981 -1.241 2.534

**O=C(N[C@H]1CCCC[C@H](O)C[C@H]1C(F)(F)F)c1cccnn1**

- 1: O1-C2-N3-C4 -3°; C2-N3-C4-C5 79°; C8-C9-O10-H34 -177°; C11-C12-C13-F14 179°; O1-C2-C17-C18 3° | 0.00
- 2: O1-C2-N3-C4 -6°; C2-N3-C4-C5 103°; C8-C9-O10-H34 170°; C11-C12-C13-F14 -53°; O1-C2-C17-C18 -3° | 1.98
- 3: O1-C2-N3-C4 1°; C2-N3-C4-C5 86°; C8-C9-O10-H34 -177°; C11-C12-C13-F14 -65°; O1-C2-C17-C18 4° | 2.17
- 4: O1-C2-N3-C4 -2°; C2-N3-C4-C5 84°; C8-C9-O10-H34 61°; C11-C12-C13-F14 69°; O1-C2-C17-C18 4° | 2.40
- 5: O1-C2-N3-C4 -4°; C2-N3-C4-C5 156°; C8-C9-O10-H34 58°; C11-C12-C13-F14 77°; O1-C2-C17-C18 1° | 3.76

**O=C(N[C@H]1CCCC[C@H](O)C[C@@H]1C(F)(F)F)c1cccnn1**

- 1: O1-C2-N3-C4 -1°; C2-N3-C4-C5 86°; C8-C9-O10-H34 48°; C11-C12-C13-F14 60°; O1-C2-C17-C18 3° | 0.00
- 2: O1-C2-N3-C4 0°; C2-N3-C4-C5 88°; C8-C9-O10-H34 -56°; C11-C12-C13-F14 61°; O1-C2-C17-C18 3° | 0.56
- 3: O1-C2-N3-C4 3°; C2-N3-C4-C5 -87°; C8-C9-O10-H34 -55°; C11-C12-C13-F14 58°; O1-C2-C17-C18 -1°; hydrogen bond N3-H···N22 2.13 Å | 0.99
- 4: O1-C2-N3-C4 1°; C2-N3-C4-C5 -68°; C8-C9-O10-H34 60°; C11-C12-C13-F14 -72°; O1-C2-C17-C18 -2° | 1.44
- 5: O1-C2-N3-C4 1°; C2-N3-C4-C5 83°; C8-C9-O10-H34 178°; C11-C12-C13-F14 48°; O1-C2-C17-C18 3° | 1.68

**O=C(CCC(=O)C(F)(F)F)c1ccc(Cl)cc1**

- 1: O1-C2-C3-C4 2°; C2-C3-C4-C5 68°; C3-C4-C5-O6 19°; C4-C5-C7-F8 -177°; O1-C2-C11-C12 1° | 0.00
- 2: O1-C2-C3-C4 0°; C2-C3-C4-C5 -180°; C3-C4-C5-O6 0°; C4-C5-C7-F8 -59°; O1-C2-C11-C12 0° | 0.75
- 3: O1-C2-C3-C4 1°; C2-C3-C4-C5 -177°; C3-C4-C5-O6 76°; C4-C5-C7-F8 54°; O1-C2-C11-C12 178° | 2.14